Electron affinities of radicals (computed, isolated molecules, 298.15 K, from a machine-learned potential, ±0.4 kcal/mol)

| radical | anion | electron affinity (kcal/mol) |
| --- | --- | --- |
| CCCC(C)CC[NH] | CCCC(C)CC[NH-] | 18.7 |
| CC(O)[C](O)C#N | CC(O)[C-](O)C#N | 32.6 |
| [O]N=CC1CC(F)CN1 | [O-]N=CC1CC(F)CN1 | 43.9 |
| [CH2]S(=O)C#CC | [CH2-]S(=O)C#CC | 44.8 |
| [C]#CCC(C)(C)C=C | [C-]#CCC(C)(C)C=C | 69.5 |
| [C]#CC=CCN(C)C | [C-]#CC=CCN(C)C | 72.3 |
| CC([O])C(O)C#N | CC([O-])C(O)C#N | 74.3 |
| CC(O)C([O])C#N | CC(O)C([O-])C#N | 77.0 |